Calculated positions (Å) and forces (eV/Å, ±0.009), a distorted molecule. Atoms in the order of the SMILES, hydrogens last

# C#CC/C=C\S[C@H](C=C)OC

Energy above the relaxed shape: 1.33 eV

C1: at (-0.56, 2.98, -4.15); force (-0.01, 0.02, -0.01)
C2: at (-0.41, 1.92, -3.61); force (0.01, -0.05, 0.03)
C3: at (-0.20, 0.64, -2.94); force (-0.01, 0.01, -0.02)
C4: at (0.74, 0.74, -1.78); force (-0.02, 0.00, 0.03)
C5: at (0.59, 0.11, -0.61); force (0.02, 0.00, -0.03)
S6: at (-0.71, -1.01, -0.27); force (-0.04, 0.16, 0.13)
C7: at (-0.65, -0.95, 1.57); force (1.43, -1.84, -0.11)
C8: at (-0.72, 0.35, 2.13); force (-10.23, 1.27, -5.36)
C9: at (-0.07, 1.12, 2.84); force (5.03, 2.75, 4.08)
O10: at (0.55, -1.42, 2.09); force (0.55, -1.26, -0.17)
C11: at (0.74, -2.82, 1.91); force (0.12, 0.01, 0.06)
H12: at (-0.70, 3.92, -4.63); force (0.00, 0.01, 0.00)
H13: at (0.18, -0.08, -3.67); force (0.00, 0.00, 0.00)
H14: at (-1.17, 0.25, -2.59); force (0.01, 0.01, 0.00)
H15: at (1.61, 1.38, -1.91); force (0.00, 0.00, 0.00)
H16: at (1.32, 0.22, 0.18); force (0.00, -0.01, 0.00)
H17: at (-1.48, -1.61, 1.85); force (-0.05, 0.23, 0.08)
H18: at (-1.83, 0.88, 1.71); force (2.91, -1.50, 1.07)
H19: at (-0.31, 2.13, 3.14); force (-0.24, -0.20, -0.22)
H20: at (0.85, 0.68, 3.18); force (0.49, 0.44, 0.46)
H21: at (-0.07, -3.38, 2.37); force (0.01, 0.01, 0.00)
H22: at (1.68, -3.07, 2.40); force (0.02, -0.05, 0.00)
H23: at (0.80, -3.07, 0.85); force (0.00, -0.01, -0.01)